Computed electron affinities of radicals (gas phase, 298.15 K, machine-learned potential, ±2 kJ/mol):

radical: anion, electron affinity (kJ/mol)
COC1=CC=C(c2ccccc2)[N]1: COc1ccc(-c2ccccc2)[n-]1, 188.6
COc1ccc(C([O])=O)[nH]1: COc1ccc(C(=O)[O-])[nH]1, 338.0
COC1=CC=C(C(=O)O)[N]1: COc1ccc(C(=O)O)[n-]1, 261.5
[CH2]C(=O)c1ccc(OC)[nH]1: [CH2-]C(=O)c1ccc(OC)[nH]1, 185.6
COc1ccc(C([NH])=O)[nH]1: COc1ccc(C([NH-])=O)[nH]1, 277.5
COC1=CC=C(C(N)=O)[N]1: COc1ccc(C(N)=O)[n-]1, 227.5
COc1ccc([N]C(C)=O)[nH]1: COc1ccc([N-]C(C)=O)[nH]1, 192.7
[CH2]C(=O)Nc1ccc(OC)[nH]1: [CH2-]C(=O)Nc1ccc(OC)[nH]1, 187.9
COC1=CC=C(NC(C)=O)[N]1: COc1ccc(NC(C)=O)[n-]1, 170.1
[CH2]C(=O)Oc1ccc(OC)[nH]1: [CH2-]C(=O)Oc1ccc(OC)[nH]1, 219.6
COC1=CC=C(OC(C)=O)[N]1: COc1ccc(OC(C)=O)[n-]1, 192.0
[CH2]S(=O)(=O)c1ccc(Br)[nH]1: [CH2-]S(=O)(=O)c1ccc(Br)[nH]1, 243.0
CS(=O)(=O)C1=CC=C(Br)[N]1: CS(=O)(=O)c1ccc(Br)[n-]1, 332.6
[CH2]S(=O)(=O)c1ccc(C#N)[nH]1: [CH2-]S(=O)(=O)c1ccc(C#N)[nH]1, 277.1
CS(=O)(=O)C1=CC=C(C#N)[N]1: CS(=O)(=O)c1ccc(C#N)[n-]1, 381.8